Computed positions (Å), relaxed molecules. Atoms in the order of the SMILES, hydrogens last

# CP(C)COC(=N)C[SiH3]

Bonds of each atom but hydrogen, with their lengths:
C1: P2 1.833, H10 1.088, H11 1.089, H12 1.090
P2: C1 1.833, C3 1.835, C4 1.844
C3: P2 1.835, H13 1.090, H14 1.090, H15 1.090
C4: P2 1.844, O5 1.439, H16 1.087, H17 1.090
O5: C4 1.439, C6 1.349
C6: O5 1.349, N7 1.270, C8 1.499
N7: C6 1.270, H18 1.014
C8: C6 1.499, Si9 1.882, H19 1.090, H20 1.091
Si9: C8 1.882, H21 1.476, H22 1.473, H23 1.476

| atom | x (Å) | y (Å) | z (Å) |
| --- | --- | --- | --- |
| C1 | 1.086 | 1.612 | -1.004 |
| P2 | -0.219 | 2.474 | -0.049 |
| C3 | -1.694 | 1.926 | -0.994 |
| C4 | -0.369 | 1.359 | 1.412 |
| O5 | -0.546 | -0.034 | 1.096 |
| C6 | 0.520 | -0.846 | 1.250 |
| N7 | 1.650 | -0.405 | 1.627 |
| C8 | 0.145 | -2.251 | 0.886 |
| Si9 | -0.042 | -2.493 | -0.971 |
| H10 | 2.030 | 1.662 | -0.466 |
| H11 | 1.202 | 2.115 | -1.963 |
| H12 | 0.839 | 0.566 | -1.186 |
| H13 | -2.600 | 2.261 | -0.490 |
| H14 | -1.725 | 0.842 | -1.105 |
| H15 | -1.672 | 2.387 | -1.982 |
| H16 | 0.504 | 1.479 | 2.049 |
| H17 | -1.263 | 1.651 | 1.963 |
| H18 | 2.316 | -1.167 | 1.693 |
| H19 | 0.902 | -2.941 | 1.258 |
| H20 | -0.807 | -2.501 | 1.356 |
| H21 | -0.368 | -3.908 | -1.236 |
| H22 | -1.116 | -1.636 | -1.501 |
| H23 | 1.228 | -2.154 | -1.642 |

# N#C[C@@H]1NC(=O)NC1=O

Bonds of each atom but hydrogen, with their lengths:
N1: C2 1.155
C2: N1 1.155, C3 1.468
C3: C2 1.468, N4 1.443, C8 1.546, H10 1.090
N4: C3 1.443, C5 1.375, H11 1.004
C5: N4 1.375, O6 1.200, N7 1.401
O6: C5 1.200
N7: C5 1.401, C8 1.368, H12 1.004
C8: C3 1.546, N7 1.368, O9 1.198
O9: C8 1.198

| atom | x (Å) | y (Å) | z (Å) |
| --- | --- | --- | --- |
| N1 | 2.582 | 0.201 | 1.633 |
| C2 | 1.578 | -0.165 | 1.195 |
| C3 | 0.330 | -0.651 | 0.595 |
| N4 | 0.380 | -0.718 | -0.846 |
| C5 | -0.426 | 0.225 | -1.440 |
| O6 | -0.506 | 0.500 | -2.605 |
| N7 | -1.172 | 0.800 | -0.403 |
| C8 | -0.823 | 0.349 | 0.840 |
| O9 | -1.294 | 0.641 | 1.902 |
| H10 | 0.065 | -1.604 | 1.053 |
| H11 | 1.180 | -1.057 | -1.349 |
| H12 | -1.894 | 1.477 | -0.574 |

# CN(C)CC(=N)OCc1ccc(C(F)(F)F)cc1

Bonds of each atom but hydrogen, with their lengths:
C1: N2 1.456, H19 1.088, H20 1.100, H21 1.089
N2: C1 1.456, C3 1.453, C4 1.460
C3: N2 1.453, H22 1.089, H23 1.088, H24 1.101
C4: N2 1.460, C5 1.500, H25 1.090, H26 1.097
C5: C4 1.500, N6 1.267, O7 1.361
N6: C5 1.267, H27 1.016
O7: C5 1.361, C8 1.417
C8: O7 1.417, C9 1.508, H28 1.089, H29 1.093
C9: C8 1.508, C10 1.394, C18 1.391
C10: C9 1.394, C11 1.389, H30 1.082
C11: C10 1.389, C12 1.391, H31 1.081
C12: C11 1.391, C13 1.500, C17 1.390
C13: C12 1.500, F14 1.338, F15 1.341, F16 1.337
F14: C13 1.338
F15: C13 1.341
F16: C13 1.337
C17: C12 1.390, C18 1.389, H32 1.079
C18: C9 1.391, C17 1.389, H33 1.083

| atom | x (Å) | y (Å) | z (Å) |
| --- | --- | --- | --- |
| C1 | -1.249 | -1.562 | -1.838 |
| N2 | -0.691 | -0.442 | -2.582 |
| C3 | -0.541 | -0.803 | -3.981 |
| C4 | -1.541 | 0.738 | -2.458 |
| C5 | -1.395 | 1.338 | -1.091 |
| N6 | -2.262 | 1.152 | -0.186 |
| O7 | -0.224 | 2.027 | -1.008 |
| C8 | 0.192 | 2.448 | 0.279 |
| C9 | 0.616 | 1.295 | 1.154 |
| C10 | 1.069 | 0.107 | 0.582 |
| C11 | 1.492 | -0.937 | 1.395 |
| C12 | 1.464 | -0.794 | 2.778 |
| C13 | 1.967 | -1.912 | 3.642 |
| F14 | 1.652 | -3.111 | 3.139 |
| F15 | 3.303 | -1.882 | 3.759 |
| F16 | 1.469 | -1.855 | 4.881 |
| C17 | 1.012 | 0.386 | 3.356 |
| C18 | 0.585 | 1.425 | 2.539 |
| H19 | -1.376 | -1.292 | -0.792 |
| H20 | -2.228 | -1.870 | -2.235 |
| H21 | -0.566 | -2.408 | -1.903 |
| H22 | -0.084 | 0.020 | -4.528 |
| H23 | 0.108 | -1.673 | -4.061 |
| H24 | -1.504 | -1.048 | -4.455 |
| H25 | -1.212 | 1.471 | -3.195 |
| H26 | -2.600 | 0.507 | -2.627 |
| H27 | -2.007 | 1.573 | 0.703 |
| H28 | 1.037 | 3.108 | 0.091 |
| H29 | -0.587 | 3.039 | 0.767 |
| H30 | 1.070 | -0.005 | -0.494 |
| H31 | 1.836 | -1.862 | 0.955 |
| H32 | 0.982 | 0.486 | 4.430 |
| H33 | 0.219 | 2.341 | 2.987 |

# CO[C@@](O)(CB(O)O)c1cccs1

Bonds of each atom but hydrogen, with their lengths:
C1: O2 1.423, H14 1.085, H15 1.090, H16 1.090
O2: C1 1.423, C3 1.405
C3: O2 1.405, O4 1.427, C5 1.521, C9 1.507
O4: C3 1.427, H17 0.963
C5: C3 1.521, B6 1.584, H18 1.095, H19 1.090
B6: C5 1.584, O7 1.360, O8 1.362
O7: B6 1.360, H20 0.965
O8: B6 1.362, H21 0.961
C9: C3 1.507, C10 1.366, S13 1.719
C10: C9 1.366, C11 1.422, H22 1.078
C11: C10 1.422, C12 1.365, H23 1.078
C12: C11 1.365, S13 1.712, H24 1.076
S13: C9 1.719, C12 1.712

| atom | x (Å) | y (Å) | z (Å) |
| --- | --- | --- | --- |
| C1 | 1.649 | 2.046 | -0.982 |
| O2 | 1.718 | 0.626 | -1.034 |
| C3 | 0.521 | -0.043 | -0.730 |
| O4 | -0.450 | 0.223 | -1.742 |
| C5 | 0.861 | -1.525 | -0.687 |
| B6 | -0.378 | -2.492 | -0.488 |
| O7 | -1.637 | -2.190 | -0.905 |
| O8 | -0.150 | -3.701 | 0.096 |
| C9 | -0.099 | 0.446 | 0.554 |
| C10 | -1.260 | 1.144 | 0.727 |
| C11 | -1.507 | 1.471 | 2.089 |
| C12 | -0.521 | 1.017 | 2.917 |
| S13 | 0.702 | 0.188 | 2.053 |
| H14 | 2.594 | 2.404 | -1.377 |
| H15 | 1.525 | 2.395 | 0.043 |
| H16 | 0.828 | 2.425 | -1.591 |
| H17 | -0.016 | 0.023 | -2.578 |
| H18 | 1.360 | -1.768 | -1.631 |
| H19 | 1.602 | -1.700 | 0.093 |
| H20 | -1.659 | -1.308 | -1.295 |
| H21 | -0.955 | -4.223 | 0.142 |
| H22 | -1.906 | 1.410 | -0.094 |
| H23 | -2.372 | 2.014 | 2.435 |
| H24 | -0.450 | 1.118 | 3.986 |